Calculated bonds broken and formed (isolated molecules, 298.15 K, bond dissociation enthalpies in kJ/mol, ±3 kJ/mol)

CS(=O)(=O)C1CCC(F)C1=O + ClCl → CS(=O)(=O)C1CCC(F)(Cl)C1=O + Cl: ΔH -127 kJ/mol
  broken: C-H in CS(=O)(=O)C1CCC(F)C1=O 362, Cl-Cl in ClCl 242
  formed: C-Cl in CS(=O)(=O)C1CCC(F)(Cl)C1=O 300, H-Cl in Cl 431

COS(=O)(=O)c1cccc(-c2ccccc2)c1 + F → CF + O=S(=O)(O)c1cccc(-c2ccccc2)c1: ΔH 21 kJ/mol
  broken: C-O in COS(=O)(=O)c1cccc(-c2ccccc2)c1 364, F-H in F 570
  formed: C-F in CF 461, O-H in O=S(=O)(O)c1cccc(-c2ccccc2)c1 452